**Reaction enthalpies from bond strengths, calculated (isolated molecules, 298.15 K, bond dissociation enthalpies in kJ/mol, machine-learned potential, ±2 kJ/mol)**

NC(C(=O)O)C(=O)NCO + methane (C) → methanol (CO) + CNC(=O)C(N)C(=O)O; broken O-C in NC(C(=O)O)C(=O)NCO 383, C-H in methane (C) 438; formed O-C in methanol (CO) 384, C-H in CNC(=O)C(N)C(=O)O 393; ΔH 821 - 777 = 44 kJ/mol

NC(C(=O)O)C(=O)NCc1ccccc1 + water (O) → O=C(O)O + NCC(=O)NCc1ccccc1; broken C-C in NC(C(=O)O)C(=O)NCc1ccccc1 348, O-H in water (O) 496; formed C-O in O=C(O)O 465, C-H in NCC(=O)NCc1ccccc1 365; ΔH 844 - 830 = 14 kJ/mol

NC(C=O)C(=O)NCC=O + hydrogen bromide (Br) → NC(Br)C=O + O=CCNC=O; broken C-C in NC(C=O)C(=O)NCC=O 277, Br-H in hydrogen bromide (Br) 365; formed C-Br in NC(Br)C=O 207, C-H in O=CCNC=O 398; ΔH 642 - 605 = 37 kJ/mol